Calculated positions (Å), molecules relaxed and distorted. Atoms in the order of the SMILES, hydrogens last

## CN(C)C[C@H](C#N)C=O

1.810 eV higher:
19
positions
C -1.468 -0.412 -1.100
N -0.151 0.182 -0.735
C 0.629 0.389 -1.904
C 0.569 -0.724 0.217
C 0.440 -0.164 1.661
C -0.980 -0.336 2.220
N -1.973 -0.392 2.632
C 0.763 1.349 1.603
O 2.002 1.637 1.428
H -2.021 -0.554 -0.102
H -1.411 -1.342 -1.552
H -1.997 0.271 -1.698
H 1.512 0.764 -1.722
H 0.052 1.073 -2.647
H 0.761 -0.623 -2.505
H 1.676 -0.480 0.018
H 0.340 -1.693 0.131
H 1.098 -0.667 2.300
H 0.040 2.120 1.843

Relaxed:
19
positions
C -1.455 -0.409 -1.041
N -0.143 0.148 -0.740
C 0.612 0.343 -1.967
C 0.595 -0.675 0.207
C 0.412 -0.165 1.645
C -0.947 -0.325 2.157
N -2.022 -0.421 2.574
C 0.833 1.307 1.661
O 1.979 1.619 1.476
H -2.032 -0.543 -0.131
H -1.375 -1.380 -1.552
H -1.996 0.278 -1.689
H 1.561 0.826 -1.744
H 0.046 0.988 -2.636
H 0.813 -0.604 -2.492
H 1.660 -0.587 -0.001
H 0.325 -1.736 0.142
H 1.092 -0.712 2.302
H 0.042 2.052 1.833

## C=C[C@H](S/C=C/F)c1ccncc1

Relaxed:
23
positions
C 2.445 1.165 0.588
C 1.144 0.946 0.778
C 0.303 0.139 -0.159
S -0.896 1.219 -1.037
C 0.219 2.264 -1.892
C 0.168 2.326 -3.217
F 0.927 3.193 -3.899
C -0.493 -0.925 0.550
C -0.260 -2.271 0.298
C -0.998 -3.225 0.988
N -1.937 -2.930 1.889
C -2.158 -1.633 2.120
C -1.472 -0.604 1.487
H 2.963 0.749 -0.265
H 3.021 1.756 1.285
H 0.633 1.373 1.634
H 0.936 -0.326 -0.915
H 0.897 2.895 -1.332
H -0.470 1.728 -3.851
H 0.486 -2.578 -0.422
H -0.827 -4.279 0.808
H -2.924 -1.405 2.849
H -1.709 0.426 1.715

0.345 eV higher:
23
positions
C 2.442 1.159 0.572
C 1.146 0.976 0.761
C 0.304 0.110 -0.144
S -0.904 1.207 -1.069
C 0.247 2.268 -1.897
C 0.170 2.354 -3.210
F 0.921 3.163 -3.920
C -0.504 -0.944 0.556
C -0.264 -2.295 0.325
C -0.978 -3.224 0.954
N -1.969 -2.915 1.892
C -2.130 -1.645 2.105
C -1.461 -0.613 1.457
H 2.953 0.752 -0.254
H 3.008 1.760 1.294
H 0.638 1.368 1.648
H 0.971 -0.326 -0.931
H 0.860 2.891 -1.325
H -0.474 1.730 -3.853
H 0.487 -2.574 -0.401
H -0.829 -4.301 0.783
H -2.920 -1.401 2.828
H -1.699 0.414 1.708

## C=CC[C@H](C#N)P(C)C

0.291 eV higher:
21
positions
C 0.023 3.660 0.471
C 0.345 2.422 0.840
C 0.580 1.262 -0.022
C -0.435 0.149 0.072
C -0.310 -0.440 1.399
N -0.175 -0.954 2.428
P -0.260 -1.138 -1.278
C 1.285 -1.970 -0.745
C -1.482 -2.368 -0.683
H -0.079 3.925 -0.573
H -0.140 4.439 1.200
H 0.442 2.182 1.894
H 1.582 0.902 -0.003
H 0.478 1.661 -1.148
H -1.447 0.548 -0.026
H 2.144 -1.324 -0.924
H 1.412 -2.862 -1.358
H 1.259 -2.261 0.306
H -1.419 -3.249 -1.321
H -2.489 -1.961 -0.776
H -1.305 -2.663 0.351

Relaxed:
21
positions
C 0.023 3.660 0.471
C 0.345 2.422 0.840
C 0.571 1.299 -0.124
C -0.435 0.149 0.072
C -0.310 -0.440 1.399
N -0.175 -0.954 2.428
P -0.260 -1.138 -1.278
C 1.285 -1.970 -0.745
C -1.482 -2.368 -0.683
H -0.079 3.925 -0.573
H -0.140 4.439 1.200
H 0.442 2.182 1.894
H 1.582 0.902 -0.003
H 0.478 1.661 -1.148
H -1.447 0.548 -0.026
H 2.144 -1.324 -0.924
H 1.412 -2.862 -1.358
H 1.259 -2.261 0.306
H -1.419 -3.249 -1.321
H -2.489 -1.961 -0.776
H -1.305 -2.663 0.351